Conformers (computed, isolated molecules, atoms numbered as in the SMILES, hydrogens last, ±0.4 kJ/mol)

**NCN1CCO[C@@H](N)C1**

conformer: shape | energy above the lowest (kJ/mol)
1: H10-N1-C2-N3 71°; N1-C2-N3-C4 169°; O6-C7-N8-H19 -61°; C2 on N3 equatorial; N8 on C7 equatorial | 0.0
2: H10-N1-C2-N3 49°; N1-C2-N3-C4 69°; O6-C7-N8-H19 -61°; C2 on N3 equatorial; N8 on C7 equatorial | 0.1
3: H10-N1-C2-N3 59°; N1-C2-N3-C4 -64°; O6-C7-N8-H19 -60°; C2 on N3 equatorial; N8 on C7 equatorial | 1.0
4: H10-N1-C2-N3 -171°; N1-C2-N3-C4 67°; O6-C7-N8-H19 -61°; C2 on N3 equatorial; N8 on C7 equatorial | 1.4
5: H10-N1-C2-N3 -89°; N1-C2-N3-C4 -62°; O6-C7-N8-H19 -61°; C2 on N3 equatorial; N8 on C7 equatorial | 5.0

**NCN1CCO[C@@H](O)C1**

1: H10-N1-C2-N3 71°; N1-C2-N3-C4 -70°; O6-C7-O8-H19 89°; C2 on N3 equatorial; O8 on C7 axial; hydrogen bond O8-H···N3 2.26 Å | 0.0
2: H10-N1-C2-N3 61°; N1-C2-N3-C4 63°; O6-C7-O8-H19 88°; C2 on N3 equatorial; O8 on C7 axial; hydrogen bond O8-H···N3 2.27 Å | 0.5
3: H10-N1-C2-N3 -166°; N1-C2-N3-C4 -171°; O6-C7-O8-H19 91°; C2 on N3 equatorial; O8 on C7 axial; hydrogen bond O8-H···N3 2.27 Å | 2.0
4: H10-N1-C2-N3 -91°; N1-C2-N3-C4 63°; O6-C7-O8-H19 89°; C2 on N3 equatorial; O8 on C7 axial; hydrogen bond O8-H···N3 2.26 Å | 4.2
5: H10-N1-C2-N3 -49°; N1-C2-N3-C4 169°; O6-C7-O8-H19 -54°; C2 on N3 equatorial; O8 on C7 equatorial | 5.8

**NCN1CCO[C@@H](S)C1**

1: H10-N1-C2-N3 50°; N1-C2-N3-C4 -169°; O6-C7-S8-H19 90°; C2 on N3 equatorial; S8 on C7 axial | 0.0
2: H10-N1-C2-N3 -72°; N1-C2-N3-C4 -67°; O6-C7-S8-H19 90°; C2 on N3 equatorial; S8 on C7 axial | 1.1
3: H10-N1-C2-N3 -71°; N1-C2-N3-C4 -66°; O6-C7-S8-H19 -75°; C2 on N3 equatorial; S8 on C7 axial | 4.1
4: H10-N1-C2-N3 -149°; N1-C2-N3-C4 61°; O6-C7-S8-H19 90°; C2 on N3 equatorial; S8 on C7 axial | 4.6
5: H10-N1-C2-N3 -71°; N1-C2-N3-C4 70°; O6-C7-S8-H19 68°; C2 on N3 equatorial; S8 on C7 equatorial | 5.1